Conformers (calculated, gas phase, atoms numbered as in the SMILES, hydrogens last, ±0.4 kJ/mol):

**O=C(/C=C\CC(F)(F)F)C[N+](=O)[O-]**

| conformer | shape | ΔE (kJ/mol) |
| --- | --- | --- |
| 1 | O1-C2-C3-C4 3°; C3-C4-C5-C6 180°; C4-C5-C6-F7 60°; O1-C2-C10-N11 -156°; C2-C10-N11-O12 -102° | 0.0 |
| 2 | O1-C2-C3-C4 -11°; C3-C4-C5-C6 -166°; C4-C5-C6-F7 180°; O1-C2-C10-N11 159°; C2-C10-N11-O12 104° | 0.1 |
| 3 | O1-C2-C3-C4 -4°; C3-C4-C5-C6 -172°; C4-C5-C6-F7 -59°; O1-C2-C10-N11 1°; C2-C10-N11-O12 -89° | 0.5 |
| 4 | O1-C2-C3-C4 6°; C3-C4-C5-C6 -120°; C4-C5-C6-F7 -57°; O1-C2-C10-N11 -144°; C2-C10-N11-O12 -114° | 3.2 |

**O=C(/C=C/CC(F)(F)F)Cc1ccccc1**

| conformer | shape | ΔE (kJ/mol) |
| --- | --- | --- |
| 1 | O1-C2-C3-C4 176°; C3-C4-C5-C6 -124°; C4-C5-C6-F7 -178°; O1-C2-C10-C11 -103°; C2-C10-C11-C12 -130° | 0.0 |
| 2 | O1-C2-C3-C4 178°; C3-C4-C5-C6 -123°; C4-C5-C6-F7 -57°; O1-C2-C10-C11 -102°; C2-C10-C11-C12 54° | 0.1 |
| 3 | O1-C2-C3-C4 -179°; C3-C4-C5-C6 124°; C4-C5-C6-F7 178°; O1-C2-C10-C11 -103°; C2-C10-C11-C12 56° | 0.7 |
| 4 | O1-C2-C3-C4 -179°; C3-C4-C5-C6 -124°; C4-C5-C6-F7 -178°; O1-C2-C10-C11 103°; C2-C10-C11-C12 -52° | 0.7 |
| 5 | O1-C2-C3-C4 6°; C3-C4-C5-C6 -118°; C4-C5-C6-F7 -178°; O1-C2-C10-C11 116°; C2-C10-C11-C12 -61° | 1.1 |

**O=C(/C=C\CC(F)(F)F)Cc1ccccc1**

| conformer | shape | ΔE (kJ/mol) |
| --- | --- | --- |
| 1 | O1-C2-C3-C4 4°; C3-C4-C5-C6 176°; C4-C5-C6-F7 180°; O1-C2-C10-C11 115°; C2-C10-C11-C12 -64° | 0.0 |
| 2 | O1-C2-C3-C4 8°; C3-C4-C5-C6 167°; C4-C5-C6-F7 60°; O1-C2-C10-C11 -113°; C2-C10-C11-C12 62° | 0.3 |
| 3 | O1-C2-C3-C4 -16°; C3-C4-C5-C6 -147°; C4-C5-C6-F7 61°; O1-C2-C10-C11 -113°; C2-C10-C11-C12 -111° | 0.6 |
| 4 | O1-C2-C3-C4 -22°; C3-C4-C5-C6 -137°; C4-C5-C6-F7 -178°; O1-C2-C10-C11 -110°; C2-C10-C11-C12 -117° | 1.0 |
| 5 | O1-C2-C3-C4 16°; C3-C4-C5-C6 135°; C4-C5-C6-F7 58°; O1-C2-C10-C11 -128°; C2-C10-C11-C12 60° | 1.9 |

**O=C(/C=C/CC1CC1)CCc1ccccc1**

| conformer | shape | ΔE (kJ/mol) |
| --- | --- | --- |
| 1 | O1-C2-C3-C4 180°; C3-C4-C5-C6 3°; C4-C5-C6-C7 -153°; O1-C2-C9-C10 0°; C2-C9-C10-C11 -180° | 0.0 |
| 2 | O1-C2-C3-C4 -179°; C3-C4-C5-C6 4°; C4-C5-C6-C7 -152°; O1-C2-C9-C10 21°; C2-C9-C10-C11 75° | 0.4 |
| 3 | O1-C2-C3-C4 -1°; C3-C4-C5-C6 -3°; C4-C5-C6-C7 83°; O1-C2-C9-C10 0°; C2-C9-C10-C11 -180° | 0.6 |
| 4 | O1-C2-C3-C4 2°; C3-C4-C5-C6 -118°; C4-C5-C6-C7 -83°; O1-C2-C9-C10 2°; C2-C9-C10-C11 -180° | 1.5 |

**O=C(/C=C\CC1CC1)CCc1ccccc1**

| conformer | shape | ΔE (kJ/mol) |
| --- | --- | --- |
| 1 | O1-C2-C3-C4 37°; C3-C4-C5-C6 114°; C4-C5-C6-C7 -80°; O1-C2-C9-C10 -24°; C2-C9-C10-C11 -67° | 0.0 |
| 2 | O1-C2-C3-C4 -15°; C3-C4-C5-C6 107°; C4-C5-C6-C7 -84°; O1-C2-C9-C10 3°; C2-C9-C10-C11 -179° | 3.3 |
| 3 | O1-C2-C3-C4 -128°; C3-C4-C5-C6 125°; C4-C5-C6-C7 -83°; O1-C2-C9-C10 31°; C2-C9-C10-C11 74° | 4.7 |
| 4 | O1-C2-C3-C4 7°; C3-C4-C5-C6 120°; C4-C5-C6-C7 150°; O1-C2-C9-C10 -1°; C2-C9-C10-C11 -179° | 5.3 |
| 5 | O1-C2-C3-C4 -2°; C3-C4-C5-C6 -175°; C4-C5-C6-C7 -81°; O1-C2-C9-C10 -71°; C2-C9-C10-C11 -62° | 6.5 |

**O=C(/C=C/CC1CC1)C[N+](=O)[O-]**

| conformer | shape | ΔE (kJ/mol) |
| --- | --- | --- |
| 1 | O1-C2-C3-C4 2°; C3-C4-C5-C6 -4°; C4-C5-C6-C7 82°; O1-C2-C9-N10 -170°; C2-C9-N10-O11 -96° | 0.0 |
| 2 | O1-C2-C3-C4 -6°; C3-C4-C5-C6 -4°; C4-C5-C6-C7 81°; O1-C2-C9-N10 161°; C2-C9-N10-O11 102° | 0.1 |
| 3 | O1-C2-C3-C4 -168°; C3-C4-C5-C6 -120°; C4-C5-C6-C7 -150°; O1-C2-C9-N10 -125°; C2-C9-N10-O11 51° | 2.0 |
| 4 | O1-C2-C3-C4 -180°; C3-C4-C5-C6 3°; C4-C5-C6-C7 -83°; O1-C2-C9-N10 0°; C2-C9-N10-O11 -90° | 2.6 |
| 5 | O1-C2-C3-C4 -179°; C3-C4-C5-C6 120°; C4-C5-C6-C7 -151°; O1-C2-C9-N10 0°; C2-C9-N10-O11 -90° | 4.1 |